**Geometry (computed, isolated molecules, Å, at the energy minimum)**

19
C5H10N2O2
O -0.1418 1.7802 0.8496
C -0.4560 -0.1830 2.0718
H -1.7997 1.5538 2.0510
C -0.0836 -1.0747 -2.8926
C 0.5802 -0.7563 -1.5773
H -0.0815 -2.1516 -3.0325
H -0.2581 1.8042 2.9090
H -1.2245 -0.7261 1.5118
N 0.0103 0.2285 -0.8385
H 1.1509 -1.0692 1.0523
N 0.8453 -0.1757 1.4144
H -0.3842 -0.5941 3.0755
H 0.5075 -0.6298 -3.6917
C -0.7411 1.3073 2.0683
C 0.6877 0.7709 0.3457
H 1.6516 1.1787 0.0455
H -1.1010 -0.6949 -2.9540
H -0.7391 0.7807 -1.2171
O 1.5772 -1.3488 -1.1910

Structure: CC(=O)N[C@@H]1NCCO1

29
C11H11F2NO4
C 1.2588 0.4758 0.2522
H 2.9325 0.3049 -1.0754
C -0.1247 0.2719 0.4341
C -2.3295 -0.6756 -0.6010
H 2.2672 0.4135 2.1859
H -2.8740 0.9499 0.5494
H -0.3500 1.5788 4.1665
C -0.7293 0.6726 1.7407
H -0.8120 -1.1905 -2.5307
C -0.5416 0.5143 4.0600
C 1.1140 -1.4089 -4.1201
H -4.1567 -0.1029 0.0059
H -1.6020 0.3205 4.1897
F 1.5006 2.2099 1.8298
H 1.8346 -1.5832 -4.9110
H 0.0451 -0.0589 4.7677
N -3.1900 0.1670 0.0013
C 2.1001 1.0842 1.3471
O 1.8380 -0.7915 -3.0668
O -0.1116 0.0731 2.7627
O -1.6389 1.4534 1.8908
C -0.8586 -0.3096 -0.6045
C 1.1421 -0.4691 -1.9551
H 0.3204 -0.7552 -4.4832
C 1.8786 0.1265 -0.9296
H 0.6856 -2.3576 -3.7962
O -2.6954 -1.6777 -1.1938
C -0.2128 -0.6959 -1.7835
F 3.3096 1.4605 0.8670

Structure: COC(=O)c1c(C(N)=O)cc(OC)cc1C(F)F

33
C9H19ClN2OSi
Si 0.2992 -1.4050 -0.3448
H -1.8120 -1.1285 -1.6681
H 0.6560 1.9871 1.5473
C -1.0588 -0.0534 1.8038
H 1.5597 -1.9684 -2.3657
H -1.3574 -1.0854 1.9991
H -2.5096 0.1581 0.2179
C 0.5059 1.4629 0.5937
C 0.2215 -0.0048 0.9535
O 2.8399 1.1021 0.3964
H 1.0585 -0.2902 1.5980
H 2.4943 -0.8575 -1.3569
H 2.8308 2.4718 -1.6257
C 0.9255 -2.8686 0.6423
H 1.1238 2.5766 -1.7503
H -1.2225 -2.7904 -1.6685
Cl -1.0425 1.5955 -1.7543
H -0.4794 3.2485 -0.1603
N -1.8112 2.0543 0.8378
H -2.5859 2.6157 0.5170
C -1.3643 -1.9026 -1.0477
H -0.8724 0.4173 2.7729
H 1.1776 -0.2477 -2.3693
H 0.2719 -3.0917 1.4880
C -0.6902 2.1983 0.0141
C 1.8573 1.6304 -0.0900
C 1.4970 -1.0765 -1.7385
H -2.0724 -2.1698 -0.2614
H -3.0702 0.7219 1.7963
N 1.9352 2.4584 -1.1673
C -2.2087 0.6788 1.1322
H 0.9793 -3.7651 0.0228
H 1.9241 -2.6720 1.0358

Structure: C[Si](C)(C)[C@@H]1CCN[C@H](Cl)[C@@H]1C(N)=O

33
C9H19ClN2OSi
Si -0.2279 1.2533 1.1879
H -1.4200 3.3562 0.7892
H -2.2636 0.1132 2.0443
H 1.4119 -0.4132 0.9075
H 2.0312 -0.4050 -1.3914
H 0.8457 2.9796 2.6086
N 1.1962 -3.1740 -1.0872
C 0.7971 -2.6574 0.1014
H -1.4745 -2.5200 -1.3514
H -1.9721 2.1470 -0.3713
C -1.0960 2.5386 0.1414
H 1.6451 1.2672 -1.0289
H -0.4215 2.9665 -0.6026
H -0.8675 -0.2090 3.0786
C -0.1938 -1.4903 0.0580
H -0.5890 1.0087 -2.0432
H -0.9988 -1.1498 -3.1547
O 1.2010 -3.0734 1.1719
H 1.9269 2.4969 1.3069
Cl -2.6146 -0.5440 -0.8434
H 0.9606 -2.6985 -1.9434
C 1.2002 2.1241 2.0315
H 1.7245 1.4543 2.7144
H -1.6911 1.3464 3.1694
H -0.8286 -1.6502 0.9278
C 0.1866 0.2605 -2.2328
C -1.0770 -1.5241 -1.1832
N -0.3989 -1.0781 -2.3448
H 0.6584 0.4940 -3.1858
C -1.3720 0.5571 2.4865
C 0.5925 -0.1680 0.2213
C 1.2149 0.2670 -1.1145
H 1.9141 -3.8756 -1.0681

Structure: C[Si](C)(C)[C@@H]1CCN[C@H](Cl)[C@H]1C(N)=O

29
C8H16N2O2S
H -0.8351 1.3892 0.5813
H -0.1175 0.8869 2.1007
H 4.4831 0.8592 -0.0958
C 0.1298 -0.5519 0.5083
H -1.5090 0.4813 -1.6704
C 1.3042 -0.0214 -0.3234
H 0.4926 1.6372 -1.4513
C -0.6735 0.5304 1.2335
N 3.6403 1.2507 -0.4909
C -0.6617 -0.1967 -1.7556
H -1.8787 -0.8351 2.3809
H -2.6019 0.7649 2.1578
H -2.6966 -1.9276 -0.9931
H 3.7561 2.2154 -0.7650
C 0.6705 0.5724 -1.5915
H 1.9577 -0.8585 -0.5767
H 1.3342 0.4577 -2.4455
C -0.7050 -1.2119 -0.6025
S 2.3703 1.0917 0.5514
H -0.7294 -0.6932 -2.7222
O 1.7486 2.3757 0.6522
H -3.7058 -0.6970 0.7249
C -2.0261 -0.0143 1.6604
N -2.7570 -0.4541 0.4778
O 2.8422 0.4056 1.7150
H -2.0167 -2.4465 0.5564
H -0.1870 -2.1242 -0.9135
C -2.1017 -1.5977 -0.1401
H 0.4732 -1.2882 1.2369

Structure: NS(=O)(=O)[C@@H]1CC[C@@H]2CNCC[C@@H]21

29
C8H16N2O2S
H -0.1817 -1.4040 -1.5426
C -0.4100 1.1089 -0.3512
H -0.9306 2.6803 -1.7549
H -0.2944 -3.1978 3.0646
C 0.9689 0.0565 -2.6433
H 1.3799 -0.8196 1.6910
H -1.2773 0.2934 2.2776
O 0.3047 -3.0640 0.6802
H 0.5025 2.4312 1.0741
H -0.9123 0.7243 -3.0191
N -0.7243 -2.3193 2.8133
C -0.1419 1.9454 -1.5910
O -1.8019 -1.7315 0.6474
H -1.2563 2.4138 1.2040
C -0.3831 1.7938 1.0068
H 1.6306 0.5876 -0.1306
S -0.5133 -2.0149 1.2050
H 0.7943 2.4983 -1.4571
C -0.2769 0.6162 1.9923
H -1.7015 -2.2842 3.0648
H 1.5562 -1.5777 -1.3436
H 0.9680 -0.5359 -3.5574
C 0.4452 -0.5186 1.2201
H -1.3700 0.5949 -0.4723
H 0.2553 0.8678 2.9064
C 0.6760 0.0477 -0.1977
H 1.9545 0.5253 -2.5664
N -0.0108 1.1291 -2.7965
C 0.7503 -0.8471 -1.4241

Structure: NS(=O)(=O)[C@@H]1CC[C@H]2CNCC[C@@H]21